# Calculated electron affinities of radicals (gas phase, 298.15 K, machine-learned potential, ±0.02 eV)

radical	anion	electron affinity (eV)
C=COC(C=CC#N)C[NH]	C=COC(C=CC#N)C[NH-]	1.652
C=COC([CH]C(=O)O)C=CC#N	C=COC(C=CC#N)[CH-]C(=O)O	2.818
C=COC(C=CC#N)CC([O])=O	C=COC(C=CC#N)CC(=O)[O-]	4.063